Calculated isomers (isolated molecules, 298.15 K)

**C11H20N4O3 (±0.03 eV)**

isomer: ΔH relative to the lowest isomer listed (eV)
COC[C@]12CCNC[C@H]1[C@H](C(N)=O)[C@@H](C(N)=O)N2: 0.000
CCOc1nc[nH]c1N(C)[C@H]1COCN[C@@H]1OC: 2.378
CC(C)COc1nnnc(CN)c1C[C@H](O)CO: 2.599
CN[C@H]1CCO[C@](/C=N/O)(/C=N/[C@H]2CCOC2)N1: 4.088
CN(C)[C@]12CCC[C@H]1N(/C=N/O)C[C@@H]([N+](=O)[O-])C2: 5.345

**C8H9ClF3NO (±0.01 eV)**

CC(C)[C@@]1(OC(F)(F)F)[C@@H](C#N)[C@H]1Cl: 0.000
CC(C)[C@]1(OC(F)(F)F)[C@@H](Cl)[C@@H]1C#N: 0.024
CC(C)[C@]1(OC(F)(F)F)[C@H](Cl)[C@H]1C#N: 0.026
CC(C)[C@]1(OC(F)(F)F)[C@@H](C#N)[C@H]1Cl: 0.141